Computed bonds broken and formed (isolated molecules, 298.15 K, bond dissociation enthalpies in kcal/mol, machine-learned potential, ±0.5 kcal/mol)

CCNC(=O)NC1CO1 + O -> O=C(O)NC1CO1 + CCN
Broken: C-N in CCNC(=O)NC1CO1 95.8, O-H in O 118.6
Formed: C-O in O=C(O)NC1CO1 110.1, N-H in CCN 99.5
ΔH = 214.4 - 209.6 = 4.8 kcal/mol

C[Si](C)(C)C(O)COC(F)(F)F + CCl -> C + C[Si](C)(C)C(O)(Cl)COC(F)(F)F
Broken: H-C in C[Si](C)(C)C(O)COC(F)(F)F 90.1, C-Cl in CCl 83.6
Formed: H-C in C 104.7, C-Cl in C[Si](C)(C)C(O)(Cl)COC(F)(F)F 78.3
ΔH = 173.7 - 183.0 = -9.3 kcal/mol